Computed enthalpies of homolysis (isolated molecules, 298.15 K, some bonds left out, from a machine-learned potential, ±0.5 kcal/mol)

**Brc1cocc1-c1ccccc1**

{"bond": "C-Br", "radicals_formed": "bromine atom, [Br] + [c]1cocc1-c1ccccc1", "enthalpy_of_homolysis_kcal_per_mol": 85.9}
{"bond": "C-H", "radicals_formed": "Brc1cocc1-c1c[c]ccc1 + hydrogen atom, [H]", "enthalpy_of_homolysis_kcal_per_mol": 112.7}
{"bond": "C-H", "radicals_formed": "Brc1cocc1-c1[c]cccc1 + hydrogen atom, [H]", "enthalpy_of_homolysis_kcal_per_mol": 112.7}
{"bond": "C-H", "radicals_formed": "Brc1cocc1-c1cc[c]cc1 + hydrogen atom, [H]", "enthalpy_of_homolysis_kcal_per_mol": 113.0}
{"bond": "C-H", "radicals_formed": "Brc1co[c]c1-c1ccccc1 + hydrogen atom, [H]", "enthalpy_of_homolysis_kcal_per_mol": 120.0}
{"bond": "C-H", "radicals_formed": "Brc1[c]occ1-c1ccccc1 + hydrogen atom, [H]", "enthalpy_of_homolysis_kcal_per_mol": 121.4}
{"bond": "C-C", "radicals_formed": "Brc1[c]coc1 + phenyl radical, [c]1ccccc1", "enthalpy_of_homolysis_kcal_per_mol": 126.1}

**FC1CCCN1**

{"bond": "C-H", "radicals_formed": "FC1CC[CH]N1 + hydrogen atom, [H]", "enthalpy_of_homolysis_kcal_per_mol": 92.4}
{"bond": "C-H", "radicals_formed": "FC1C[CH]CN1 + hydrogen atom, [H]", "enthalpy_of_homolysis_kcal_per_mol": 97.6}
{"bond": "C-H", "radicals_formed": "F[C]1CCCN1 + hydrogen atom, [H]", "enthalpy_of_homolysis_kcal_per_mol": 98.3}
{"bond": "C-H", "radicals_formed": "FC1[CH]CCN1 + hydrogen atom, [H]", "enthalpy_of_homolysis_kcal_per_mol": 98.4}
{"bond": "N-H", "radicals_formed": "FC1CCC[N]1 + hydrogen atom, [H]", "enthalpy_of_homolysis_kcal_per_mol": 99.6}
{"bond": "C-F", "radicals_formed": "fluorine atom, [F] + [CH]1CCCN1", "enthalpy_of_homolysis_kcal_per_mol": 114.3}

**CC(CCc1ccccc1)P(=O)(O)O**

{"bond": "C-C", "radicals_formed": "[CH2]C(C)P(=O)(O)O + benzyl radical, [CH2]c1ccccc1", "enthalpy_of_homolysis_kcal_per_mol": 78.1}
{"bond": "C-C", "radicals_formed": "methyl radical, [CH3] + O=P(O)(O)[CH]CCc1ccccc1", "enthalpy_of_homolysis_kcal_per_mol": 86.6}
{"bond": "C-H", "radicals_formed": "CC(C[CH]c1ccccc1)P(=O)(O)O + hydrogen atom, [H]", "enthalpy_of_homolysis_kcal_per_mol": 87.5}
{"bond": "C-C", "radicals_formed": "C[CH]P(=O)(O)O + [CH2]Cc1ccccc1", "enthalpy_of_homolysis_kcal_per_mol": 88.9}
{"bond": "C-P", "radicals_formed": "C[CH]CCc1ccccc1 + O=[P](O)O", "enthalpy_of_homolysis_kcal_per_mol": 91.3}
{"bond": "C-H", "radicals_formed": "C[C](CCc1ccccc1)P(=O)(O)O + hydrogen atom, [H]", "enthalpy_of_homolysis_kcal_per_mol": 93.3}
{"bond": "C-H", "radicals_formed": "CC([CH]Cc1ccccc1)P(=O)(O)O + hydrogen atom, [H]", "enthalpy_of_homolysis_kcal_per_mol": 97.9}
{"bond": "C-H", "radicals_formed": "[CH2]C(CCc1ccccc1)P(=O)(O)O + hydrogen atom, [H]", "enthalpy_of_homolysis_kcal_per_mol": 101.4}
{"bond": "C-C", "radicals_formed": "[CH2]CC(C)P(=O)(O)O + phenyl radical, [c]1ccccc1", "enthalpy_of_homolysis_kcal_per_mol": 104.0}
{"bond": "C-H", "radicals_formed": "CC(CCc1[c]cccc1)P(=O)(O)O + hydrogen atom, [H]", "enthalpy_of_homolysis_kcal_per_mol": 112.2}
{"bond": "C-H", "radicals_formed": "CC(CCc1c[c]ccc1)P(=O)(O)O + hydrogen atom, [H]", "enthalpy_of_homolysis_kcal_per_mol": 112.3}
{"bond": "C-H", "radicals_formed": "CC(CCc1cc[c]cc1)P(=O)(O)O + hydrogen atom, [H]", "enthalpy_of_homolysis_kcal_per_mol": 112.8}
{"bond": "O-H", "radicals_formed": "CC(CCc1ccccc1)P([O])(=O)O + hydrogen atom, [H]", "enthalpy_of_homolysis_kcal_per_mol": 115.0}
{"bond": "O-P", "radicals_formed": "CC(CCc1ccccc1)[P](=O)O + hydroxyl radical, [OH]", "enthalpy_of_homolysis_kcal_per_mol": 120.8}

**COC(=O)n1ccnc1**

{"bond": "C-N", "radicals_formed": "CO[C]=O + C1=CN=C[N]1", "enthalpy_of_homolysis_kcal_per_mol": 89.2}
{"bond": "C-O", "radicals_formed": "methyl radical, [CH3] + [O]C(=O)n1ccnc1", "enthalpy_of_homolysis_kcal_per_mol": 90.5}
{"bond": "C-H", "radicals_formed": "[CH2]OC(=O)n1ccnc1 + hydrogen atom, [H]", "enthalpy_of_homolysis_kcal_per_mol": 100.4}
{"bond": "C-O", "radicals_formed": "methoxy radical, C[O] + O=[C]n1ccnc1", "enthalpy_of_homolysis_kcal_per_mol": 102.4}
{"bond": "C-H", "radicals_formed": "COC(=O)n1[c]ncc1 + hydrogen atom, [H]", "enthalpy_of_homolysis_kcal_per_mol": 117.6}
{"bond": "C-H", "radicals_formed": "COC(=O)n1c[c]nc1 + hydrogen atom, [H]", "enthalpy_of_homolysis_kcal_per_mol": 118.0}
{"bond": "C-H", "radicals_formed": "COC(=O)n1[c]cnc1 + hydrogen atom, [H]", "enthalpy_of_homolysis_kcal_per_mol": 121.5}

**CN(C)CNc1cccc(S)c1**

{"bond": "C-N", "radicals_formed": "[CH2]N(C)C + [NH]c1cccc(S)c1", "enthalpy_of_homolysis_kcal_per_mol": 68.3}
{"bond": "C-N", "radicals_formed": "C[N]C + [CH2]Nc1cccc(S)c1", "enthalpy_of_homolysis_kcal_per_mol": 73.7}
{"bond": "C-N", "radicals_formed": "methyl radical, [CH3] + C[N]CNc1cccc(S)c1", "enthalpy_of_homolysis_kcal_per_mol": 80.0}
{"bond": "S-H", "radicals_formed": "CN(C)CNc1cccc([S])c1 + hydrogen atom, [H]", "enthalpy_of_homolysis_kcal_per_mol": 80.2}
{"bond": "C-S", "radicals_formed": "CN(C)CNc1c[c]ccc1 + sulfanyl radical, [SH]", "enthalpy_of_homolysis_kcal_per_mol": 87.8}
{"bond": "N-H", "radicals_formed": "CN(C)C[N]c1cccc(S)c1 + hydrogen atom, [H]", "enthalpy_of_homolysis_kcal_per_mol": 89.5}
{"bond": "C-H", "radicals_formed": "CN(C)[CH]Nc1cccc(S)c1 + hydrogen atom, [H]", "enthalpy_of_homolysis_kcal_per_mol": 90.7}
{"bond": "C-H", "radicals_formed": "[CH2]N(C)CNc1cccc(S)c1 + hydrogen atom, [H]", "enthalpy_of_homolysis_kcal_per_mol": 92.8}
{"bond": "C-N", "radicals_formed": "CN(C)C[NH] + Sc1c[c]ccc1", "enthalpy_of_homolysis_kcal_per_mol": 101.5}
{"bond": "C-H", "radicals_formed": "CN(C)CNc1c[c]cc(S)c1 + hydrogen atom, [H]", "enthalpy_of_homolysis_kcal_per_mol": 112.3}
{"bond": "C-H", "radicals_formed": "CN(C)CNc1[c]c(S)ccc1 + hydrogen atom, [H]", "enthalpy_of_homolysis_kcal_per_mol": 113.0}
{"bond": "C-H", "radicals_formed": "CN(C)CNc1[c]ccc(S)c1 + hydrogen atom, [H]", "enthalpy_of_homolysis_kcal_per_mol": 113.6}
{"bond": "C-H", "radicals_formed": "CN(C)CNc1cc[c]c(S)c1 + hydrogen atom, [H]", "enthalpy_of_homolysis_kcal_per_mol": 113.8}

**CC(=O)C1CN(C(C)C)CCO1**

{"bond": "C-N", "radicals_formed": "CC(=O)C1C[N]CCO1 + isopropyl radical, C[CH]C", "enthalpy_of_homolysis_kcal_per_mol": 79.1}
{"bond": "C-C", "radicals_formed": "acetyl radical, C[C]=O + CC(C)N1C[CH]OCC1", "enthalpy_of_homolysis_kcal_per_mol": 81.3}
{"bond": "C-C", "radicals_formed": "C[CH]N1CCOC(C(C)=O)C1 + methyl radical, [CH3]", "enthalpy_of_homolysis_kcal_per_mol": 81.6}
{"bond": "C-C", "radicals_formed": "methyl radical, [CH3] + CC(C)N1CCOC([C]=O)C1", "enthalpy_of_homolysis_kcal_per_mol": 85.7}
{"bond": "C-H", "radicals_formed": "CC(=O)C1[CH]N(C(C)C)CCO1 + hydrogen atom, [H]", "enthalpy_of_homolysis_kcal_per_mol": 91.6}
{"bond": "C-H", "radicals_formed": "CC(=O)C1CN(C(C)C)[CH]CO1 + hydrogen atom, [H]", "enthalpy_of_homolysis_kcal_per_mol": 91.9}
{"bond": "C-H", "radicals_formed": "C[C](C)N1CCOC(C(C)=O)C1 + hydrogen atom, [H]", "enthalpy_of_homolysis_kcal_per_mol": 92.3}
{"bond": "C-H", "radicals_formed": "[CH2]C(=O)C1CN(C(C)C)CCO1 + hydrogen atom, [H]", "enthalpy_of_homolysis_kcal_per_mol": 95.5}
{"bond": "C-H", "radicals_formed": "CC(=O)C1CN(C(C)C)C[CH]O1 + hydrogen atom, [H]", "enthalpy_of_homolysis_kcal_per_mol": 97.5}
{"bond": "C-H", "radicals_formed": "[CH2]C(C)N1CCOC(C(C)=O)C1 + hydrogen atom, [H]", "enthalpy_of_homolysis_kcal_per_mol": 101.5}

**CC=NOC(=O)CCCO**

{"bond": "N-O", "radicals_formed": "CC=[N] + [O]C(=O)CCCO", "enthalpy_of_homolysis_kcal_per_mol": 51.3}
{"bond": "C-O", "radicals_formed": "CC=N[O] + O=[C]CCCO", "enthalpy_of_homolysis_kcal_per_mol": 73.9}
{"bond": "C-C", "radicals_formed": "[CH2]C(=O)ON=CC + [CH2]CO", "enthalpy_of_homolysis_kcal_per_mol": 87.5}
{"bond": "C-C", "radicals_formed": "[CH2]CC(=O)ON=CC + [CH2]O", "enthalpy_of_homolysis_kcal_per_mol": 87.7}
{"bond": "C-H", "radicals_formed": "[CH2]C=NOC(=O)CCCO + hydrogen atom, [H]", "enthalpy_of_homolysis_kcal_per_mol": 89.2}
{"bond": "C-C", "radicals_formed": "CC=NO[C]=O + [CH2]CCO", "enthalpy_of_homolysis_kcal_per_mol": 92.5}
{"bond": "C-H", "radicals_formed": "CC=NOC(=O)[CH]CCO + hydrogen atom, [H]", "enthalpy_of_homolysis_kcal_per_mol": 94.6}
{"bond": "C-O", "radicals_formed": "[CH2]CCC(=O)ON=CC + hydroxyl radical, [OH]", "enthalpy_of_homolysis_kcal_per_mol": 95.3}
{"bond": "C-H", "radicals_formed": "CC=NOC(=O)CC[CH]O + hydrogen atom, [H]", "enthalpy_of_homolysis_kcal_per_mol": 95.8}
{"bond": "C-C", "radicals_formed": "methyl radical, [CH3] + [CH]=NOC(=O)CCCO", "enthalpy_of_homolysis_kcal_per_mol": 98.1}
{"bond": "C-H", "radicals_formed": "CC=NOC(=O)C[CH]CO + hydrogen atom, [H]", "enthalpy_of_homolysis_kcal_per_mol": 99.0}
{"bond": "O-H", "radicals_formed": "CC=NOC(=O)CCC[O] + hydrogen atom, [H]", "enthalpy_of_homolysis_kcal_per_mol": 104.8}

**C#Cc1nccc(N)n1**

{"bond": "N-H", "radicals_formed": "C#Cc1nccc([NH])n1 + hydrogen atom, [H]", "enthalpy_of_homolysis_kcal_per_mol": 100.9}
{"bond": "C-H", "radicals_formed": "C#Cc1n[c]cc(N)n1 + hydrogen atom, [H]", "enthalpy_of_homolysis_kcal_per_mol": 107.5}
{"bond": "C-N", "radicals_formed": "C#Cc1n[c]ccn1 + amino radical, [NH2]", "enthalpy_of_homolysis_kcal_per_mol": 107.7}
{"bond": "C-H", "radicals_formed": "C#Cc1nc[c]c(N)n1 + hydrogen atom, [H]", "enthalpy_of_homolysis_kcal_per_mol": 114.5}
{"bond": "C-C", "radicals_formed": "[C]#C + Nc1ccn[c]n1", "enthalpy_of_homolysis_kcal_per_mol": 132.6}
{"bond": "C-H", "radicals_formed": "[C]#Cc1nccc(N)n1 + hydrogen atom, [H]", "enthalpy_of_homolysis_kcal_per_mol": 133.7}